# Computed isomers (isolated molecules, 298.15 K)

## C8H5FN4O2 (±0.011 eV)

| isomer | ΔH relative to the lowest isomer listed (eV) |
| --- | --- |
| O/N=C/c1cc(O)c2cnnnc2c1F | 0.000 |
| O/N=C\c1cc(O)c2cnnnc2c1F | 0.133 |

## C14H22N4O3SSi (±0.04 eV)

| isomer | ΔH relative to the lowest isomer listed (eV) |
| --- | --- |
| C[Si](C)(C)c1n[nH]c2c(/C(=C\N)CCO)c(S(N)(=O)=O)ccc12 | 0.000 |
| CSC[Si@@](C)(COCCCO)c1cc2nnncc2nc1CO | 2.490 |

## C8H13ClF3PS (±0.01 eV)

| isomer | ΔH relative to the lowest isomer listed (eV) |
| --- | --- |
| C[P@@](CC(F)F)[C@@]1(C)[C@H](F)C[C@]1(S)Cl | 0.000 |
| C[P@@](CC(F)F)[C@@]1(C)[C@@H](F)C[C@]1(S)Cl | 0.021 |
| C[P@@](CC(F)F)[C@]1(C)[C@@H](F)C[C@@]1(S)Cl | 0.054 |
| C[P@@](CC(F)F)[C@@]1(C)[C@@H](F)C[C@@]1(S)Cl | 0.101 |

## C7H8ClNS (±0.009 eV)

| isomer | ΔH relative to the lowest isomer listed (eV) |
| --- | --- |
| ClC[N@@]1C[C@@H]1c1cccs1 | 0.000 |
| ClC[N@@]1C[C@H]1c1cccs1 | 0.167 |